## Vibrations, calculated (gas phase, harmonic)

### NC(=O)[C@@H]1CCO[C@H](Br)CO1, C6H10BrNO3

Frequencies (harmonic, cm-1): 45, 55, 108, 173, 190, 206, 253, 314, 331, 352, 383, 437, 499, 512, 578, 631, 655, 718, 723, 801, 885, 915, 948, 965, 1050, 1068, 1102, 1102, 1134, 1147, 1182, 1246, 1269, 1288, 1314, 1320, 1357, 1376, 1388, 1406, 1414, 1427, 1495, 1508, 1527, 1602, 1768, 3049, 3054, 3060, 3067, 3120, 3133, 3143, 3156, 3608, 3751
Zero-point energy: 4.606 eV
Entropy at 298.15 K (vibrations below 60 cm^-1 counted as 60): 436.7 J/(mol K)
Rotational constants (GHz): 2.354, 0.356, 0.326

### NC(=O)[C@@H]1CCO[C@@H]2[C@H]1CC[C@@H]2C#Cc1ccncn1, C15H17N3O2

Frequencies (harmonic, cm-1): 32, 40, 60, 70, 88, 104, 119, 134, 144, 203, 246, 254, 291, 295, 344, 371, 380, 396, 428, 450, 467, 510, 533, 543, 568, 612, 647, 664, 679, 684, 719, 764, 781, 792, 837, 849, 859, 870, 902, 917, 947, 981, 986, 997, 1006, 1018, 1022, 1026, 1062, 1073, 1093, 1094, 1126, 1128, 1154, 1178, 1185, 1189, 1199, 1207, 1228, 1249, 1267, 1297, 1307, 1314, 1324, 1324, 1334, 1343, 1350, 1357, 1366, 1387, 1393, 1407, 1422, 1444, 1494, 1500, 1500, 1508, 1519, 1584, 1625, 1656, 1754, 2294, 2977, 3001, 3051, 3054, 3063, 3065, 3092, 3094, 3110, 3116, 3123, 3124, 3183, 3186, 3224, 3504, 3691
Zero-point energy: 8.339 eV
Entropy at 298.15 K (vibrations below 60 cm^-1 counted as 60): 556.1 J/(mol K)
Rotational constants (GHz): 0.516, 0.248, 0.211

### NC(=O)[C@@H]1CCS[C@@H](C(N)=O)CC1, C8H14N2O2S

Frequencies (harmonic, cm-1): 48, 53, 66, 96, 160, 172, 212, 243, 256, 294, 299, 307, 330, 382, 406, 454, 462, 487, 557, 567, 627, 648, 678, 696, 737, 747, 779, 861, 886, 900, 958, 970, 993, 1036, 1082, 1098, 1101, 1125, 1162, 1179, 1213, 1236, 1250, 1279, 1293, 1300, 1330, 1346, 1369, 1375, 1394, 1397, 1435, 1474, 1484, 1491, 1503, 1604, 1631, 1746, 1767, 3030, 3033, 3040, 3045, 3052, 3059, 3094, 3096, 3100, 3115, 3582, 3597, 3728, 3733
Zero-point energy: 6.158 eV
Entropy at 298.15 K (vibrations below 60 cm^-1 counted as 60): 481.4 J/(mol K)
Rotational constants (GHz): 1.028, 0.547, 0.452

### NC(=O)[C@@H]1CCS[C@@H](CO)C[C@@H]1C(=O)Nc1ncsn1, C11H16N4O3S2

Frequencies (harmonic, cm-1): 19, 32, 42, 62, 67, 85, 118, 158, 165, 178, 194, 211, 238, 249, 289, 304, 310, 341, 355, 373, 391, 399, 413, 431, 460, 507, 509, 547, 616, 645, 654, 675, 697, 712, 743, 747, 779, 804, 824, 833, 851, 853, 869, 882, 908, 914, 937, 964, 978, 1017, 1040, 1050, 1077, 1106, 1114, 1130, 1146, 1183, 1204, 1217, 1234, 1240, 1267, 1269, 1275, 1289, 1308, 1316, 1332, 1344, 1361, 1376, 1391, 1402, 1442, 1447, 1456, 1471, 1472, 1493, 1525, 1530, 1618, 1636, 1741, 1759, 3002, 3022, 3037, 3063, 3068, 3069, 3074, 3082, 3088, 3109, 3141, 3234, 3426, 3553, 3712, 3838
Zero-point energy: 7.757 eV
Entropy at 298.15 K (vibrations below 60 cm^-1 counted as 60): 592.5 J/(mol K)
Rotational constants (GHz): 0.490, 0.178, 0.140

### NC(=O)[C@@H]1CCS[C@@H](CO)C[C@H]1C(=O)Nc1ncsn1, C11H16N4O3S2

Frequencies (harmonic, cm-1): 25, 41, 44, 47, 57, 79, 96, 118, 134, 147, 173, 207, 227, 242, 250, 283, 297, 311, 331, 403, 422, 431, 442, 448, 467, 500, 504, 529, 559, 622, 626, 653, 660, 664, 696, 745, 751, 767, 779, 826, 860, 863, 868, 875, 895, 927, 960, 1009, 1020, 1044, 1060, 1067, 1083, 1100, 1109, 1115, 1147, 1173, 1205, 1213, 1221, 1242, 1263, 1279, 1284, 1296, 1300, 1321, 1345, 1360, 1382, 1385, 1391, 1411, 1422, 1430, 1434, 1466, 1490, 1492, 1509, 1539, 1578, 1635, 1744, 1767, 2984, 3022, 3030, 3045, 3051, 3060, 3075, 3089, 3094, 3106, 3119, 3236, 3582, 3604, 3710, 3761
Zero-point energy: 7.734 eV
Entropy at 298.15 K (vibrations below 60 cm^-1 counted as 60): 605.4 J/(mol K)
Rotational constants (GHz): 0.309, 0.260, 0.168

### NC(=O)[C@@H]1CCSC[C@@H](B(O)O)[C@H]1CCO, C9H18BNO4S

Frequencies (harmonic, cm-1): 27, 49, 80, 84, 98, 107, 118, 132, 165, 195, 217, 229, 243, 262, 292, 304, 325, 371, 385, 414, 444, 450, 455, 506, 546, 564, 610, 613, 641, 660, 692, 718, 762, 782, 806, 821, 876, 904, 952, 961, 979, 1021, 1026, 1041, 1045, 1071, 1084, 1098, 1116, 1124, 1141, 1172, 1180, 1209, 1222, 1251, 1275, 1292, 1300, 1305, 1330, 1340, 1356, 1363, 1370, 1376, 1386, 1400, 1423, 1439, 1440, 1463, 1474, 1488, 1504, 1528, 1634, 1762, 3005, 3027, 3030, 3033, 3038, 3041, 3049, 3055, 3074, 3091, 3097, 3103, 3109, 3577, 3716, 3838, 3848, 3858
Zero-point energy: 7.779 eV
Entropy at 298.15 K (vibrations below 60 cm^-1 counted as 60): 556.6 J/(mol K)
Rotational constants (GHz): 0.475, 0.405, 0.317